## Bond dissociation enthalpy by substituent (calculated, isolated molecules, 298.15 K, from a machine-learned potential, ±2 kJ/mol)

substituent: molecule, product, bond dissociation enthalpy (kJ/mol)
methoxy: COCNS(=O)(=O)c1cccc(C2CC2)c1, CO[CH]NS(=O)(=O)c1cccc(C2CC2)c1 + [H], 405
H: CNS(=O)(=O)c1cccc(C2CC2)c1, [CH2]NS(=O)(=O)c1cccc(C2CC2)c1 + [H], 402
mercapto: O=S(=O)(NCS)c1cccc(C2CC2)c1, O=S(=O)(N[CH]S)c1cccc(C2CC2)c1 + [H], 383
cyclopropyl: O=S(=O)(NCC1CC1)c1cccc(C2CC2)c1, O=S(=O)(N[CH]C1CC1)c1cccc(C2CC2)c1 + [H], 390
aminomethyl: NCCNS(=O)(=O)c1cccc(C2CC2)c1, NC[CH]NS(=O)(=O)c1cccc(C2CC2)c1 + [H], 394

fluoro: CCC(F)F, CC[CH]F + [F], 510
methoxymethyl: CCC(F)COC, CC[CH]COC + [F], 481
vinyl: C=CC(F)CC, C=C[CH]CC + [F], 420
methoxy: CCC(F)OC, CC[CH]OC + [F], 497
2-furyl: CCC(F)c1ccco1, CC[CH]c1ccco1 + [F], 412

methylsulfonyl: CS(=O)(=O)CCCCCS, [CH2]CCCS(C)(=O)=O + [CH2]S, 348
trifluoromethyl: FC(F)(F)CCCCCS, [CH2]CCCC(F)(F)F + [CH2]S, 348
phenyl: SCCCCCc1ccccc1, [CH2]S + [CH2]CCCc1ccccc1, 348
benzyl: SCCCCCCc1ccccc1, [CH2]S + [CH2]CCCCc1ccccc1, 348
hydroxy: OCCCCCS, [CH2]CCCO + [CH2]S, 348